Computed conformers (gas phase, atoms numbered as in the SMILES, hydrogens last, ±0.4 kJ/mol)

CCSCC(F)(F)F:

conformer  shape                                                   energy above the lowest (kJ/mol)
1          C1-C2-S3-C4 -171°; C2-S3-C4-C5 -82°; S3-C4-C5-F6 180°   0.00
2          C1-C2-S3-C4 -59°; C2-S3-C4-C5 -75°; S3-C4-C5-F6 -57°    0.14
3          C1-C2-S3-C4 -69°; C2-S3-C4-C5 109°; S3-C4-C5-F6 178°    4.06
4          C1-C2-S3-C4 -70°; C2-S3-C4-C5 -172°; S3-C4-C5-F6 -180°  8.15
5          C1-C2-S3-C4 180°; C2-S3-C4-C5 -180°; S3-C4-C5-F6 61°    8.36

15
CCSCC(F)(F)F conformer 1, 0.00 kJ/mol
C -0.335 -1.572 2.056
C -0.233 -0.979 0.661
S -0.271 0.827 0.799
C -0.429 1.293 -0.929
C 0.864 1.310 -1.705
F 0.631 1.664 -2.978
F 1.744 2.178 -1.207
F 1.456 0.110 -1.734
H -0.326 -2.659 1.999
H -1.257 -1.262 2.544
H 0.502 -1.259 2.676
H -1.077 -1.292 0.046
H 0.688 -1.286 0.173
H -0.837 2.301 -0.959
H -1.121 0.626 -1.442

15
CCSCC(F)(F)F conformer 2, 0.14 kJ/mol
C -2.006 0.306 0.015
C -1.194 -0.913 -0.381
S 0.110 -1.370 0.790
C 1.127 0.109 0.855
C 2.008 0.338 -0.347
F 2.832 -0.681 -0.583
F 2.766 1.429 -0.162
F 1.294 0.544 -1.462
H -2.382 0.210 1.032
H -2.855 0.420 -0.659
H -1.417 1.219 -0.052
H -0.767 -0.801 -1.374
H -1.823 -1.803 -0.393
H 0.526 1.003 1.006
H 1.780 -0.010 1.717

15
CCSCC(F)(F)F conformer 3, 4.06 kJ/mol
C -0.775 1.575 0.797
C -1.644 0.507 0.158
S -0.994 -1.180 0.253
C 0.421 -1.072 -0.861
C 1.757 -1.106 -0.162
F 2.747 -1.064 -1.066
F 1.937 -0.075 0.665
F 1.917 -2.224 0.549
H -1.294 2.534 0.779
H 0.167 1.693 0.266
H -0.546 1.319 1.829
H -1.855 0.735 -0.887
H -2.603 0.433 0.670
H 0.366 -0.156 -1.447
H 0.399 -1.919 -1.543

15
CCSCC(F)(F)F conformer 4, 8.15 kJ/mol
C -0.117 2.099 -0.795
C -1.165 1.268 -0.074
S -0.498 0.144 1.175
C 0.322 -1.021 0.065
C 0.829 -2.223 0.819
F 1.439 -3.068 -0.024
F 1.719 -1.888 1.757
F -0.151 -2.901 1.419
H -0.596 2.786 -1.493
H 0.567 1.473 -1.366
H 0.467 2.677 -0.082
H -1.770 0.690 -0.774
H -1.844 1.910 0.486
H -0.381 -1.380 -0.686
H 1.180 -0.568 -0.427

C[C@@H](C#N)n1nc(C(=O)O)nc1OC(F)(F)F:

conformer  shape                                                                                                                             energy above the lowest (kJ/mol)
1          C1-C2-N5-N6 -42°; N6-C7-C8-O9 1°; C7-C8-O10-H22 0°; N11-C12-O13-C14 -3°; C12-O13-C14-F15 -179°; hydrogen bond O10-H···N11 2.12 Å  0.00
2          C1-C2-N5-N6 -49°; N6-C7-C8-O9 -179°; C7-C8-O10-H22 -179°; N11-C12-O13-C14 2°; C12-O13-C14-F15 61°                                 0.33
3          C1-C2-N5-N6 -44°; N6-C7-C8-O9 2°; C7-C8-O10-H22 180°; N11-C12-O13-C14 -2°; C12-O13-C14-F15 62°                                    0.86
4          C1-C2-N5-N6 109°; N6-C7-C8-O9 -2°; C7-C8-O10-H22 180°; N11-C12-O13-C14 4°; C12-O13-C14-F15 -63°                                   1.97

C=CC/N=C/CC=O:

conformer  shape                                                                    energy above the lowest (kJ/mol)
1          C1-C2-C3-N4 -127°; C2-C3-N4-C5 120°; N4-C5-C6-C7 -126°; C5-C6-C7-O8 -3°  0.00
2          C1-C2-C3-N4 -127°; C2-C3-N4-C5 122°; N4-C5-C6-C7 127°; C5-C6-C7-O8 1°    0.69
3          C1-C2-C3-N4 -8°; C2-C3-N4-C5 116°; N4-C5-C6-C7 122°; C5-C6-C7-O8 1°      1.01
4          C1-C2-C3-N4 -4°; C2-C3-N4-C5 118°; N4-C5-C6-C7 96°; C5-C6-C7-O8 120°     2.25
5          C1-C2-C3-N4 120°; C2-C3-N4-C5 116°; N4-C5-C6-C7 124°; C5-C6-C7-O8 2°     2.36

17
C=CC/N=C/CC=O conformer 1, 0.00 kJ/mol
C 0.798 1.774 -2.720
C 1.287 0.810 -1.942
C 0.466 -0.320 -1.406
N 0.616 -0.405 0.040
C -0.439 -0.282 0.731
C -0.385 -0.341 2.223
C -1.318 -1.366 2.810
O -2.077 -2.044 2.162
H -0.247 1.793 -3.001
H 1.429 2.564 -3.099
H 2.333 0.812 -1.660
H 0.837 -1.261 -1.819
H -0.581 -0.204 -1.710
H -1.421 -0.133 0.273
H -0.658 0.626 2.659
H 0.634 -0.555 2.551
H -1.275 -1.467 3.909

17
C=CC/N=C/CC=O conformer 2, 0.69 kJ/mol
C 2.042 1.224 -2.093
C 1.981 0.175 -1.276
C 0.808 -0.752 -1.204
N 0.354 -0.873 0.175
C -0.851 -0.558 0.409
C -1.407 -0.646 1.793
C -2.062 0.629 2.252
O -2.160 1.624 1.576
H 1.220 1.469 -2.753
H 2.911 1.864 -2.122
H 2.805 -0.048 -0.609
H 1.118 -1.750 -1.525
H 0.014 -0.407 -1.876
H -1.525 -0.206 -0.377
H -0.617 -0.915 2.496
H -2.165 -1.435 1.857
H -2.468 0.606 3.279

17
C=CC/N=C/CC=O conformer 3, 1.01 kJ/mol
C 2.250 -1.007 0.804
C 1.494 -0.691 1.852
C 0.264 0.166 1.803
N 0.071 0.778 0.503
C -0.963 0.435 -0.144
C -1.247 1.015 -1.491
C -1.365 -0.028 -2.571
O -1.255 -1.214 -2.382
H 2.020 -0.638 -0.185
H 3.116 -1.641 0.919
H 1.746 -1.075 2.834
H -0.605 -0.435 2.104
H 0.368 0.970 2.535
H -1.679 -0.294 0.248
H -0.462 1.722 -1.765
H -2.188 1.576 -1.482
H -1.565 0.364 -3.583

17
C=CC/N=C/CC=O conformer 4, 2.25 kJ/mol
C 1.219 0.234 -2.188
C 0.139 -0.527 -2.344
C -0.651 -1.148 -1.230
N -0.054 -0.906 0.069
C -0.742 -0.246 0.903
C -0.194 0.104 2.255
C 0.397 1.495 2.218
O 0.027 2.408 2.912
H 1.617 0.447 -1.207
H 1.732 0.649 -3.043
H -0.234 -0.735 -3.340
H -1.687 -0.786 -1.277
H -0.682 -2.229 -1.384
H -1.742 0.131 0.659
H 0.608 -0.597 2.489
H -0.963 0.073 3.024
H 1.212 1.632 1.485

C#C/N=C\C=C/c1ccc(OC)cc1:

conformer  shape                                                     energy above the lowest (kJ/mol)
1          N3-C4-C5-C6 173°; C5-C6-C7-C8 145°; C9-C10-O11-C12 -179°  0.00
2          N3-C4-C5-C6 173°; C5-C6-C7-C8 147°; C9-C10-O11-C12 0°     0.55

C#C/N=C\C=C\c1ccc(OC)cc1:

conformer  shape                                                    energy above the lowest (kJ/mol)
1          N3-C4-C5-C6 -180°; C5-C6-C7-C8 0°; C9-C10-O11-C12 -179°  0.00
2          N3-C4-C5-C6 180°; C5-C6-C7-C8 0°; C9-C10-O11-C12 0°      0.65
3          N3-C4-C5-C6 2°; C5-C6-C7-C8 1°; C9-C10-O11-C12 -180°     14.87

C#C[C@@H]1C(=O)NC(=O)[C@@H]1c1ccc(OC)cc1:

conformer  shape                                      energy above the lowest (kJ/mol)
1          C7-C9-C10-C11 121°; C12-C13-O14-C15 1°     0.00
2          C7-C9-C10-C11 126°; C12-C13-O14-C15 -180°  0.44
3          C7-C9-C10-C11 149°; C12-C13-O14-C15 180°   0.92
4          C7-C9-C10-C11 144°; C12-C13-O14-C15 0°     0.99